Calculated reaction energies (isolated molecules, 298.15 K, ±0.7 kcal/mol)

| reaction | heat of reaction (kcal/mol) | Gibbs energy of reaction (kcal/mol) |
| --- | --- | --- |
| C=CCOC(=O)C(O)C(=O)OC + O = C=CCO + COC(=O)C(O)C(=O)O | 3.1 | 2.2 |
| C=CCOC(=O)C(O)C(=O)OC + Br = COC(=O)C(O)C(=O)OCCCBr | -19.8 | -7.7 |
| C=CCOC(=O)C(O)C(=O)OC + Cl = COC(=O)C(O)C(=O)OCCCCl | -17.7 | -5.9 |
| C=CCOC(=O)C(O)C(=O)OC + O = C=CCOC(=O)C(O)C(=O)O + CO | 3.7 | 3.4 |
| CC(C)(C)c1nc(N)co1 + O[N+](=O)[O-] = CC(C)(C)c1nc(N)c([N+](=O)[O-])o1 + O | -31.9 | -30.2 |
| CC(C)(C)c1nc(N)co1 + C = CC(C)C + Cc1nc(N)co1 | 4.3 | 2.0 |
| CC(C)(C)c1nc(N)co1 + ClCl = CC(C)(CCl)c1nc(N)co1 + Cl | -28.0 | -27.5 |
| CC(C)(C)c1nc(N)co1 + ClCl = CC(C)(C)c1nc(N)c(Cl)o1 + Cl | -26.4 | -26.0 |
| Fc1ncccc1Cl + ClCl = Fc1ncc(Cl)cc1Cl + Cl | -26.9 | -26.5 |
| Fc1ncccc1Cl + ClCl = Fc1nc(Cl)ccc1Cl + Cl | -29.1 | -28.6 |
| Fc1ncccc1Cl + O[N+](=O)[O-] = O=[N+]([O-])c1ccc(Cl)c(F)n1 + O | -26.2 | -24.9 |
| Fc1ncccc1Cl + O[N+](=O)[O-] = O=[N+]([O-])c1ccnc(F)c1Cl + O | -20.4 | -19.2 |
| CC(=O)C1CCCC(C(N)=O)C1 + ClCl = CC(=O)C1CCCC(Cl)(C(N)=O)C1 + Cl | -31.5 | -30.7 |
| CC(=O)C1CCCC(C(N)=O)C1 + O = CC(=O)C1CCCC(C(=O)O)C1 + N | 1.3 | 1.3 |
| CC(=O)C1CCCC(C(N)=O)C1 + [H][H] = CC(O)C1CCCC(C(N)=O)C1 | -12.9 | -4.7 |
| CC(=O)C1CCCC(C(N)=O)C1 + O = CC(O)(O)C1CCCC(C(N)=O)C1 | -4.6 | 6.8 |